Proton affinities, computed (gas phase, 298.15 K, machine-learned potential, ±0.02 eV)

NCc1ccc(C(N)=O)cn1

ion formed: atom; proton affinity (eV)
NCc1ccc(C(N)=O)c[nH+]1: N; 10.026
NC(=O)c1ccc(C[NH3+])nc1: N; 9.765
NCc1ccc(C(N)=[OH+])cn1: O; 9.175

NCc1ccc(C=O)nc1

NCc1ccc(C=O)[nH+]c1: N; 9.711
[NH3+]Cc1ccc(C=O)nc1: N; 9.149
NCc1ccc(C=[OH+])nc1: O; 8.948